Bond strengths, calculated (isolated molecules, 298.15 K, some bonds left out, ±0.6 kcal/mol)

O=C(Cc1ccccc1)Oc1ccccc1

bond: radicals formed | bond dissociation enthalpy (kcal/mol)
- C-O: O=[C]Cc1ccccc1 + phenoxy radical, [O]c1ccccc1 | 76.4
- C-H: O=C([CH]c1ccccc1)Oc1ccccc1 + hydrogen atom, [H] | 88.2
- C-C: [CH2]C(=O)Oc1ccccc1 + phenyl radical, [c]1ccccc1 | 98.6
- C-O: [O]C(=O)Cc1ccccc1 + phenyl radical, [c]1ccccc1 | 100.5
- C-H: O=C(Cc1c[c]ccc1)Oc1ccccc1 + hydrogen atom, [H] | 112.7
- C-H: O=C(Cc1ccccc1)Oc1c[c]ccc1 + hydrogen atom, [H] | 112.9
- C-H: O=C(Cc1cc[c]cc1)Oc1ccccc1 + hydrogen atom, [H] | 112.9
- C-H: O=C(Cc1[c]cccc1)Oc1ccccc1 + hydrogen atom, [H] | 113.2
- C-H: O=C(Cc1ccccc1)Oc1cc[c]cc1 + hydrogen atom, [H] | 113.4
- C-H: O=C(Cc1ccccc1)Oc1[c]cccc1 + hydrogen atom, [H] | 114.7

O=C(Cc1cccs1)C(F)F

- C-C: O=[C]C(F)F + [CH2]c1cccs1 | 70.9
- C-H: O=C([CH]c1cccs1)C(F)F + hydrogen atom, [H] | 77.5
- C-C: O=[C]Cc1cccs1 + F[CH]F | 81.8
- C-H: O=C(Cc1cccs1)[C](F)F + hydrogen atom, [H] | 93.5
- C-C: [CH2]C(=O)C(F)F + [c]1cccs1 | 99.7
- C-F: O=C([CH]F)Cc1cccs1 + fluorine atom, [F] | 107.4
- C-H: O=C(Cc1[c]ccs1)C(F)F + hydrogen atom, [H] | 115.5
- C-H: O=C(Cc1c[c]cs1)C(F)F + hydrogen atom, [H] | 115.6
- C-H: O=C(Cc1cc[c]s1)C(F)F + hydrogen atom, [H] | 117.8